Conformers of C#CCC[C@H](O)P(C)C, computed (isolated molecules, atoms numbered as in the SMILES, hydrogens last, from a machine-learned potential, ±0.1 kcal/mol):

conformer	shape	energy above the lowest (kcal/mol)
1	C2-C3-C4-C5 62°; C3-C4-C5-O6 -75°; C4-C5-O6-H16 50°; C4-C5-P7-C8 73°	0.00
2	C2-C3-C4-C5 -67°; C3-C4-C5-O6 -61°; C4-C5-O6-H16 -71°; C4-C5-P7-C8 -167°	0.25
3	C2-C3-C4-C5 -65°; C3-C4-C5-O6 -66°; C4-C5-O6-H16 -177°; C4-C5-P7-C8 -65°	0.61
4	C2-C3-C4-C5 -179°; C3-C4-C5-O6 -61°; C4-C5-O6-H16 173°; C4-C5-P7-C8 71°	0.65
5	C2-C3-C4-C5 177°; C3-C4-C5-O6 -168°; C4-C5-O6-H16 -55°; C4-C5-P7-C8 77°	1.70